# Bond strengths, calculated (gas phase, 298.15 K, some bonds left out, ±0.5 kcal/mol)

## CC(=O)C1NC1CF

bond	radicals formed	bond dissociation enthalpy (kcal/mol)
C-F	[CH2]C1NC1C(C)=O + [F]	109.5
C-H	CC(=O)C1N[C]1CF + [H]	104.9
C-H	CC(=O)[C]1NC1CF + [H]	102.9
N-H	CC(=O)C1[N]C1CF + [H]	99.2
C-H	CC(=O)C1NC1[CH]F + [H]	98.4
C-C	CC(=O)C1[CH]N1 + [CH2]F	98.0
C-H	[CH2]C(=O)C1NC1CF + [H]	96.3
C-C	C[C]=O + FCC1[CH]N1	92.2
C-C	[CH3] + O=[C]C1NC1CF	87.8

## CC(=O)NC1NC1C

bond	radicals formed	bond dissociation enthalpy (kcal/mol)
C-N	CC([NH])=O + CC1[CH]N1	103.1
C-H	C[C]1NC1NC(C)=O + [H]	102.4
C-H	CC(=O)N[C]1NC1C + [H]	101.9
N-H	CC(=O)[N]C1NC1C + [H]	101.4
C-H	[CH2]C1NC1NC(C)=O + [H]	98.6
C-H	[CH2]C(=O)NC1NC1C + [H]	98.4
N-H	CC(=O)NC1[N]C1C + [H]	97.3
C-C	CC(=O)NC1[CH]N1 + [CH3]	95.9
C-N	C[C]=O + CC1NC1[NH]	90.0
C-C	[CH3] + CC1NC1N[C]=O	88.4

## CC(=O)OC1NC1F

bond	radicals formed	bond dissociation enthalpy (kcal/mol)
C-F	CC(=O)OC1[CH]N1 + [F]	118.8
C-H	CC(=O)O[C]1NC1F + [H]	106.2
C-H	CC(=O)OC1N[C]1F + [H]	106.1
N-H	CC(=O)OC1[N]C1F + [H]	103.1
C-H	[CH2]C(=O)OC1NC1F + [H]	98.6
C-C	[CH3] + O=[C]OC1NC1F	95.4
C-O	CC([O])=O + FC1[CH]N1	93.9